# Computed tautomeric equilibria (gas phase, 298.15 K, ±0.4 to 1 kcal/mol)

| tautomer A | tautomer B | ΔH (A to B) (kcal/mol) | ΔG (A to B) (kcal/mol) | B at equilibrium (%) |
| --- | --- | --- | --- | --- |
| CCOc1cccc(OC(=O)C2C=CC=NC2=N)c1 | CCOc1cccc(OC(=O)c2cccnc2N)c1 | -37.6 | -37.1 | >99 |
| CCOc1cccc(OC(=O)c2ccc[nH]c2=N)c1 | CCOc1cccc(OC(=O)c2cccnc2N)c1 | -17.0 | -17.2 | >99 |
| CCOc1cccc2c(C(=O)Oc3ncc[nH]c3=N)cccc12 | CCOc1cccc2c(C(=O)Oc3nccnc3N)cccc12 | -14.1 | -13.7 | >99 |
| C=C(O)c1ccccc1OCC | CCOc1ccccc1C(C)=O | -10.9 | -11.4 | >99 |
| CCOc1ccccc1CC(=N)O | CCOc1ccccc1CC(N)=O | -11.5 | -11.5 | >99 |
| CCOc1ccccc1C=C(N)O | CCOc1ccccc1CC(N)=O | -18.6 | -19.0 | >99 |
| CCOC1=C(OC)C(=C(C)C)NC=C1 | CCOc1ccnc(C(C)C)c1OC | -27.7 | -26.8 | >99 |
| CCOC1C=CN=C(CC(=O)c2cncc(N)c2C)C1=S | CCOc1ccnc(CC(=O)c2cncc(N)c2C)c1S | -36.3 | -35.9 | >99 |
| CCOC1=C(S)C(=CC(=O)c2cncc(N)c2C)NC=C1 | CCOc1ccnc(CC(=O)c2cncc(N)c2C)c1S | -2.3 | -2.6 | 99 |
| CCOC1C=CN=C(C=C(O)c2cncc(N)c2C)C1=S | CCOc1ccnc(CC(=O)c2cncc(N)c2C)c1S | -33.7 | -33.7 | >99 |
| CCOc1ccnc(C=C(O)c2cncc(N)c2C)c1S | CCOc1ccnc(CC(=O)c2cncc(N)c2C)c1S | 1.3 | 1.2 | 12 |
| CCOC1=CC(=CC(O)c2nncc3ccccc23)NC=C1 | CCOc1ccnc(CC(O)c2nncc3ccccc23)c1 | -22.2 | -21.2 | >99 |
| CCOc1c[nH]c(=N)s1 | CCOc1cnc(N)s1 | -8.7 | -8.2 | >99 |
| CCOc1c[nH]c(=O)s1 | CCOc1cnc(O)s1 | 7.9 | 8.1 | <1 |
| CCOc1c[nH]c(=S)o1 | CCOc1cnc(S)o1 | 2.3 | 1.8 | 5 |
| CCOc1c[nH]cn1 | CCOc1cnc[nH]1 | 2.4 | 2.6 | 1 |
| CCOC1=CNN=C(C(=O)N=C2C=NN=C2C#N)N1 | CCOc1cnnc(C(=O)Nc2c[nH]nc2C#N)n1 | -65.5 | -65.3 | >99 |
| CCOC1=CN=NC(=C(O)N=C2C=NN=C2C#N)N1 | CCOc1cnnc(C(=O)Nc2c[nH]nc2C#N)n1 | -55.0 | -55.3 | >99 |
| CCOC1=CN=NC(C(=O)N=C2C=NN=C2C#N)N1 | CCOc1cnnc(C(=O)Nc2c[nH]nc2C#N)n1 | -72.6 | -72.4 | >99 |
| CCOc1cnnc(C(O)=Nc2c[nH]nc2C#N)n1 | CCOc1cnnc(C(=O)Nc2c[nH]nc2C#N)n1 | -13.0 | -13.5 | >99 |